## Heats of reaction, calculated (isolated molecules, 298.15 K, ±0.7 kcal/mol)

reaction: type; heat of reaction (kcal/mol); ΔG (kcal/mol)
Oc1cc[nH]c1 + nitric acid (O[N+](=O)[O-]) = O=[N+]([O-])c1c[nH]cc1O + water (O): nitration of the aromatic ring with nitric acid; -35.1; -32.8
Oc1cc[nH]c1 + chlorine (ClCl) = Oc1c[nH]c(Cl)c1 + hydrogen chloride (Cl): chlorination of the aromatic ring; -27.0; -26.7
Oc1ccc(CSc2ccccc2)cn1 + chlorine (ClCl) = Oc1ncc(CSc2ccccc2)cc1Cl + hydrogen chloride (Cl): chlorination of the aromatic ring; -26.9; -26.1
Oc1ccc(CSc2ccccc2)cn1 + chlorine (ClCl) = Oc1ccc(C(Cl)Sc2ccccc2)cn1 + hydrogen chloride (Cl): chlorination of a saturated carbon; -27.3; -26.5